Conformers of C=C[C@]1(NC)OCC[C@H](Cc2ccncc2)[C@H]1C (calculated, gas phase, atoms numbered as in the SMILES, hydrogens last, ±0.1 kcal/mol)

conformer	shape	ΔE (kcal/mol)
1	C1-C2-C3-N4 125°; C2-C3-N4-C5 -57°; C8-C9-C10-C11 57°; C9-C10-C11-C12 -109°; C2 on C3 equatorial; N4 on C3 axial; C10 on C9 equatorial; C18 on C17 equatorial	0.00
2	C1-C2-C3-N4 -22°; C2-C3-N4-C5 -62°; C8-C9-C10-C11 -60°; C9-C10-C11-C12 92°; C2 on C3 equatorial; N4 on C3 axial; C10 on C9 equatorial; C18 on C17 equatorial	0.83
3	C1-C2-C3-N4 125°; C2-C3-N4-C5 -57°; C8-C9-C10-C11 -59°; C9-C10-C11-C12 -87°; C2 on C3 equatorial; N4 on C3 axial; C10 on C9 equatorial; C18 on C17 equatorial	0.88